Computed positions (Å), relaxed molecules. Atoms in the order of the SMILES, hydrogens last

Fc1cccc(/C=C/OC(F)(F)F)c1:

atom x y z
F1 0.801 -3.170 -1.891
C2 -0.121 -2.264 -1.529
C3 -1.382 -2.335 -2.095
C4 -2.328 -1.399 -1.694
C5 -2.002 -0.423 -0.760
C6 -0.720 -0.357 -0.210
C7 -0.418 0.710 0.747
C8 0.809 1.106 1.069
O9 0.964 2.114 2.008
C10 2.211 2.609 2.128
F11 2.656 3.135 0.987
F12 2.187 3.550 3.048
F13 3.091 1.674 2.493
C14 0.229 -1.308 -0.597
H15 -1.605 -3.107 -2.816
H16 -3.322 -1.432 -2.114
H17 -2.744 0.304 -0.459
H18 -1.254 1.226 1.199
H19 1.723 0.701 0.662
H20 1.224 -1.332 -0.174

Angles: F1–C2–C3 119°, F1–C2–C14 118°, C3–C2–C14 123°, C2–C3–C4 118°, C3–C4–C5 120°, C4–C5–C6 121°, C5–C6–C7 119°, C5–C6–C14 119°, C7–C6–C14 122°, C6–C7–C8 124°, C7–C8–O9 119°, C8–O9–C10 116°, O9–C10–F11 112°, O9–C10–F12 108°, O9–C10–F13 112°, F11–C10–F12 109°, F11–C10–F13 107°, F12–C10–F13 109°, C2–C14–C6 119°

CN(C)[C@H](C=O)CCO:

atom x y z
C1 -0.900 0.853 -1.299
N2 -0.783 -0.199 -0.296
C3 -2.095 -0.590 0.201
C4 0.159 0.082 0.775
C5 -0.146 1.263 1.670
O6 -1.068 2.030 1.533
C7 1.605 0.208 0.276
C8 1.954 -0.890 -0.724
O9 1.494 -2.161 -0.309
H10 0.084 1.124 -1.677
H11 -1.481 0.467 -2.136
H12 -1.388 1.754 -0.918
H13 -2.690 -0.958 -0.632
H14 -2.636 0.234 0.678
H15 -1.983 -1.400 0.922
H16 0.144 -0.793 1.438
H17 0.571 1.392 2.507
H18 2.264 0.144 1.143
H19 1.776 1.183 -0.186
H20 1.543 -0.644 -1.705
H21 3.035 -0.965 -0.825
H22 0.540 -2.132 -0.436

Angles: C1–N2–C3 111°, C1–N2–C4 115°, C3–N2–C4 113°, N2–C4–C5 117°, N2–C4–C7 113°, C5–C4–C7 109°, C4–C5–O6 126°, C4–C7–C8 112°, C7–C8–O9 112°